**Reaction thermochemistry, calculated (isolated molecules, 298.15 K, from a machine-learned potential, ±0.02 eV)**

| reaction | ΔH (eV) | ΔG (eV) |
| --- | --- | --- |
| CCCN=CC(C)Cl + Cl (hydrogen chloride) ⇌ CCC=NCCC + ClCl (chlorine) | 1.286 | 1.270 |
| C=NCCC + CCC (propane) ⇌ CCC=NCCC + C (methane) | -0.369 | -0.310 |
| CCCN=CCCCl + Cl (hydrogen chloride) ⇌ CCC=NCCC + ClCl (chlorine) | 1.228 | 1.216 |
| CCCNCCC ⇌ CCC=NCCC + [H][H] (hydrogen) | 0.803 | 0.435 |